Computed bonds broken and formed (gas phase, 298.15 K, bond dissociation enthalpies in kJ/mol, ±2 kJ/mol)

CC(C)C(C)(C)C + O → CC(C)O + CC(C)C
Broken: C-C in CC(C)C(C)(C)C 343.9, O-H in O 496.4
Formed: C-O in CC(C)O 398.9, C-H in CC(C)C 404.9
ΔH = 840.3 - 803.8 = 36.5 kJ/mol

CC(=O)Oc1cc(CO)nc(C2CC2)c1 + OO → OCc1cc(O)cc(C2CC2)n1 + CC(=O)OO
Broken: C-O in CC(=O)Oc1cc(CO)nc(C2CC2)c1 417.7, O-O in OO 209.5
Formed: C-O in OCc1cc(O)cc(C2CC2)n1 472.2, O-O in CC(=O)OO 191.6
ΔH = 627.2 - 663.8 = -36.6 kJ/mol

CC(C)c1ccc(C(C)(C)C)o1 + ClCl → Cl + CC(CCl)c1ccc(C(C)(C)C)o1
Broken: H-C in CC(C)c1ccc(C(C)(C)C)o1 429.9, Cl-Cl in ClCl 242.0
Formed: H-Cl in Cl 431.1, C-Cl in CC(CCl)c1ccc(C(C)(C)C)o1 359.7
ΔH = 671.9 - 790.8 = -118.9 kJ/mol